Calculated enthalpies of isomers (gas phase, 298.15 K)

**C12H24SSi (±0.2 kcal/mol)**

isomer: ΔH relative to the lowest isomer listed (kcal/mol)
- C[Si](C)(C)[C@@H]1C[C@@H]2CCC[C@H]2CCS1: 0.7
- C[Si](C)(C)[C@@H]1C[C@H]2CCC[C@H]2CCS1: 3.8
- C[Si](C)(C)[C@@H]1C[C@@H]2CCC[C@@H]2CCS1: 2.7
- C[Si](C)(C)[C@@H]1C[C@H]2CCC[C@@H]2CCS1: 0.0

**C4H5NO (±0.3 kcal/mol)**

- N#C[C@@H]1CCO1: 18.1
- On1cccc1: 28.4
- N/C=C\C=C=O: 11.2
- Nc1ccoc1: 0.0
- N#C[C@@H]1C[C@H]1O: 10.5
- C=C/C=N/C=O: 7.3

**C11H11NO (±0.6 kcal/mol)**

- N#CCC1=CCC[C@@H]1c1ccco1: 9.2
- NC(=O)C1=C[C@@H](c2ccccc2)C1: 0.0
- Nc1ccc([C@@H]2C=C(C=O)C2)cc1: 16.7
- Nc1ccc(C2=C[C@@H](C=O)C2)cc1: 13.5